# Calculated tautomers (gas phase, 298.15 K, ±0.018 eV)

tautomer A	tautomer B	ΔH (A to B) (eV)	ΔG (A to B) (eV)
COC(C)CC=[N+]([O-])O	COC(C)CC[N+](=O)[O-]	-0.522	-0.503